Conformers of CN(C)[C@@H]1CC[C@@H](OCSc2ccc(C(=O)O)c(S)n2)CC1 (computed, isolated molecules, atoms numbered as in the SMILES, hydrogens last, ±0.4 kJ/mol):

| conformer | shape | relative energy (kJ/mol) |
| --- | --- | --- |
| 1 | C1-N2-C4-C5 -61°; C6-C7-O8-C9 -83°; C7-O8-C9-S10 -74°; O8-C9-S10-C11 -75°; C9-S10-C11-C12 171°; N2 on C4 equatorial; O8 on C7 equatorial | 0.00 |
| 2 | C1-N2-C4-C5 -162°; C6-C7-O8-C9 -158°; C7-O8-C9-S10 81°; O8-C9-S10-C11 -159°; C9-S10-C11-C12 177°; N2 on C4 equatorial; O8 on C7 equatorial | 6.30 |
| 3 | C1-N2-C4-C5 -59°; C6-C7-O8-C9 -78°; C7-O8-C9-S10 -68°; O8-C9-S10-C11 -69°; C9-S10-C11-C12 10°; N2 on C4 equatorial; O8 on C7 equatorial | 6.81 |
| 4 | C1-N2-C4-C5 55°; C6-C7-O8-C9 -77°; C7-O8-C9-S10 -144°; O8-C9-S10-C11 71°; C9-S10-C11-C12 -171°; N2 on C4 equatorial; O8 on C7 equatorial | 8.51 |
| 5 | C1-N2-C4-C5 -179°; C6-C7-O8-C9 70°; C7-O8-C9-S10 102°; O8-C9-S10-C11 -179°; C9-S10-C11-C12 -178°; N2 on C4 equatorial; O8 on C7 equatorial | 16.75 |